Reaction thermochemistry (computed, gas phase, 298.15 K, ±4 kJ/mol)

reaction	type	ΔH (kJ/mol)	ΔG (kJ/mol)	log10 K
c1ccc(-c2ccc(C3CC3)nc2)cc1 + ClCl -> ClC1(c2ccc(-c3ccccc3)cn2)CC1 + Cl	chlorination of a saturated carbon	-126	-122	21.3
Brc1cc(C2CC2)ccn1 + Cl -> Clc1cc(C2CC2)ccn1 + Br	exchange of bromine for chlorine	2	2	-0.4
Brc1cc(Cc2ccccc2)ccn1 + ClCl -> Clc1c(Cc2ccccc2)ccnc1Br + Cl	chlorination of the aromatic ring	-114	-111	19.5